## Computed conformers (gas phase, atoms numbered as in the SMILES, hydrogens last, from a machine-learned potential, ±0.1 kcal/mol)

### N#Cc1ccc(COCOCF)cc1

conformer: shape, energy above the lowest (kcal/mol)
1: C5-C6-C7-O8 -132°; C6-C7-O8-C9 70°; C7-O8-C9-O10 68°; O8-C9-O10-C11 72°; C9-O10-C11-F12 74°, 0.00
2: C5-C6-C7-O8 125°; C6-C7-O8-C9 -66°; C7-O8-C9-O10 -65°; O8-C9-O10-C11 -71°; C9-O10-C11-F12 -74°, 0.03
3: C5-C6-C7-O8 23°; C6-C7-O8-C9 -173°; C7-O8-C9-O10 -67°; O8-C9-O10-C11 -70°; C9-O10-C11-F12 -73°, 0.23
4: C5-C6-C7-O8 -70°; C6-C7-O8-C9 175°; C7-O8-C9-O10 -67°; O8-C9-O10-C11 -60°; C9-O10-C11-F12 89°, 0.34
5: C5-C6-C7-O8 -125°; C6-C7-O8-C9 66°; C7-O8-C9-O10 63°; O8-C9-O10-C11 62°; C9-O10-C11-F12 -90°, 0.38

### COCN(c1cccnn1)c1cncc(Br)c1OC(F)(F)F

1: C1-O2-C3-N4 -73°; O2-C3-N4-C5 102°; C3-N4-C5-C6 172°; C3-N4-C11-C12 108°; C15-C17-O18-C19 96°, 0.00
2: C1-O2-C3-N4 -163°; O2-C3-N4-C5 76°; C3-N4-C5-C6 -163°; C3-N4-C11-C12 47°; C15-C17-O18-C19 -112°, 1.09
3: C1-O2-C3-N4 -166°; O2-C3-N4-C5 82°; C3-N4-C5-C6 -178°; C3-N4-C11-C12 97°; C15-C17-O18-C19 96°, 1.19
4: C1-O2-C3-N4 64°; O2-C3-N4-C5 -89°; C3-N4-C5-C6 -44°; C3-N4-C11-C12 -35°; C15-C17-O18-C19 94°, 1.80
5: C1-O2-C3-N4 179°; O2-C3-N4-C5 78°; C3-N4-C5-C6 -8°; C3-N4-C11-C12 110°; C15-C17-O18-C19 96°, 1.83

### COc1ccc(/C=C(/O)CC(N)=O)cc1

1: C1-O2-C3-C4 -178°; C5-C6-C7-C8 -47°; C7-C8-O9-H22 157°; C7-C8-C10-C11 -130°; C8-C10-C11-N12 131°; hydrogen bond O9-H···O13 1.84 Å, 0.00
2: C1-O2-C3-C4 0°; C5-C6-C7-C8 -49°; C7-C8-O9-H22 159°; C7-C8-C10-C11 -130°; C8-C10-C11-N12 128°; hydrogen bond O9-H···O13 1.84 Å, 0.02
3: C1-O2-C3-C4 0°; C5-C6-C7-C8 -130°; C7-C8-O9-H22 156°; C7-C8-C10-C11 -127°; C8-C10-C11-N12 129°; hydrogen bond O9-H···O13 1.90 Å, 0.13

### NCC[C@@H](C(=O)O)C1CC1

1: H11-N1-C2-C3 -172°; N1-C2-C3-C4 63°; C2-C3-C4-C5 67°; C3-C4-C5-O6 30°; C4-C5-O7-H18 -176°, 0.00
2: H11-N1-C2-C3 61°; N1-C2-C3-C4 51°; C2-C3-C4-C5 -78°; C3-C4-C5-O6 -34°; C4-C5-O7-H18 178°, 0.61
3: H11-N1-C2-C3 -78°; N1-C2-C3-C4 58°; C2-C3-C4-C5 60°; C3-C4-C5-O6 55°; C4-C5-O7-H18 180°, 1.63
4: H11-N1-C2-C3 -65°; N1-C2-C3-C4 -179°; C2-C3-C4-C5 -62°; C3-C4-C5-O6 111°; C4-C5-O7-H18 178°, 1.63